**Enthalpies of isomers, calculated (gas phase, 298.15 K)**

C9H14N6O3SSi (±4 kJ/mol)

| isomer | enthalpy above the lowest of these (kJ/mol) |
| --- | --- |
| C[Si@](CN)(c1nnccc1C#N)[C@H](/C=N\O)S(N)(=O)=O | 201.1 |
| C[Si](C)(C)c1nc([C@H](O)NC(=O)Nc2cnon2)ns1 | 0.0 |

C5H11NO (±0.7 kJ/mol)

| isomer | enthalpy above the lowest of these (kJ/mol) |
| --- | --- |
| C[C@H](CN)[C@H]1CO1 | 0.6 |
| C[C@H](CN)[C@@H]1CO1 | 0.0 |

C5H7NO5 (±0.9 kJ/mol)

| isomer | enthalpy above the lowest of these (kJ/mol) |
| --- | --- |
| O=C(O)CCO/C=C\[N+](=O)[O-] | 15.3 |
| O=C(O)CCO/C=C/[N+](=O)[O-] | 0.0 |

C9H11NO2 (±0.9 kJ/mol)

| isomer | enthalpy above the lowest of these (kJ/mol) |
| --- | --- |
| C#CCC(=C)CO/C=C\C(N)=O | 1.0 |
| C#CCC(=C)CO/C=C/C(N)=O | 0.0 |